Relaxed molecules, computed positions (Å). Atoms in the order of the SMILES, hydrogens last

Cc1ccc(C/C=C\Oc2ccccc2)cc1

{"atoms": ["C", "C", "C", "C", "C", "C", "C", "C", "O", "C", "C", "C", "C", "C", "C", "C", "C", "H", "H", "H", "H", "H", "H", "H", "H", "H", "H", "H", "H", "H", "H", "H", "H"],
 "positions": [[4.646, -1.064, -1.821], [3.384, -1.325, -1.05], [3.11, -2.577, -0.51], [1.936, -2.81, 0.204], [1.005, -1.796, 0.396], [-0.277, -2.032, 1.16], [-1.478, -1.904, 0.272], [-2.338, -0.89, 0.31], [-2.243, 0.09, 1.269], [-2.466, 1.381, 0.865], [-2.79, 2.291, 1.867], [-2.994, 3.623, 1.539], [-2.885, 4.051, 0.218], [-2.559, 3.134, -0.771], [-2.34, 1.794, -0.457], [1.276, -0.538, -0.146], [2.446, -0.307, -0.855], [5.249, -0.297, -1.337], [4.425, -0.718, -2.83], [5.249, -1.967, -1.898], [3.82, -3.382, -0.648], [1.748, -3.793, 0.618], [-0.251, -3.029, 1.604], [-0.357, -1.312, 1.974], [-1.65, -2.669, -0.473], [-3.182, -0.798, -0.361], [-2.872, 1.94, 2.885], [-3.243, 4.33, 2.319], [-3.048, 5.088, -0.034], [-2.461, 3.457, -1.798], [-2.059, 1.089, -1.227], [0.56, 0.265, -0.012], [2.637, 0.678, -1.265]]}

Angles: C1–C2–C3 121°, C1–C2–C17 121°, C3–C2–C17 118°, C2–C3–C4 121°, C3–C4–C5 121°, C4–C5–C6 122°, C4–C5–C16 118°, C6–C5–C16 120°, C5–C6–C7 112°, C6–C7–C8 124°, C7–C8–O9 121°, C8–O9–C10 117°, O9–C10–C11 116°, O9–C10–C15 123°, C11–C10–C15 121°, C10–C11–C12 119°, C11–C12–C13 121°, C12–C13–C14 119°, C13–C14–C15 121°, C10–C15–C14 119°, C5–C16–C17 121°, C2–C17–C16 121°

Clc1ccc(/C=N/Cc2ccccc2)cc1

{"atoms": ["Cl", "C", "C", "C", "C", "C", "N", "C", "C", "C", "C", "C", "C", "C", "C", "C", "H", "H", "H", "H", "H", "H", "H", "H", "H", "H", "H", "H"],
 "positions": [[-3.905, 4.372, -2.745], [-2.6, 3.345, -2.257], [-2.374, 3.13, -0.9], [-1.334, 2.305, -0.511], [-0.519, 1.693, -1.467], [0.579, 0.8, -1.072], [0.863, 0.572, 0.145], [1.947, -0.358, 0.412], [1.448, -1.521, 1.232], [0.782, -1.292, 2.437], [0.319, -2.357, 3.197], [0.517, -3.665, 2.764], [1.178, -3.9, 1.566], [1.637, -2.83, 0.801], [-0.763, 1.923, -2.819], [-1.803, 2.752, -3.224], [-3.012, 3.605, -0.17], [-1.138, 2.117, 0.536], [1.139, 0.333, -1.891], [2.412, -0.725, -0.511], [2.707, 0.183, 0.98], [0.622, -0.274, 2.765], [-0.197, -2.168, 4.128], [0.154, -4.494, 3.356], [1.332, -4.913, 1.221], [2.145, -3.017, -0.136], [-0.138, 1.449, -3.565], [-1.997, 2.934, -4.271]]}

Angles: Cl1–C2–C3 119°, Cl1–C2–C16 119°, C3–C2–C16 121°, C2–C3–C4 119°, C3–C4–C5 120°, C4–C5–C6 121°, C4–C5–C15 119°, C6–C5–C15 119°, C5–C6–N7 122°, C6–N7–C8 117°, N7–C8–C9 110°, C8–C9–C10 120°, C8–C9–C14 121°, C10–C9–C14 119°, C9–C10–C11 120°, C10–C11–C12 120°, C11–C12–C13 120°, C12–C13–C14 120°, C9–C14–C13 121°, C5–C15–C16 121°, C2–C16–C15 119°

C[Si](C)(C)/C=C/CN

{"atoms": ["C", "Si", "C", "C", "C", "C", "C", "N", "H", "H", "H", "H", "H", "H", "H", "H", "H", "H", "H", "H", "H", "H", "H"],
 "positions": [[-0.249, -1.207, -2.387], [0.615, -0.099, -1.153], [2.46, -0.369, -1.284], [0.207, 1.689, -1.501], [0.059, -0.544, 0.566], [-0.496, 0.316, 1.43], [-0.916, -0.025, 2.826], [-2.308, 0.375, 3.04], [0.078, -0.989, -3.405], [-1.331, -1.076, -2.346], [-0.032, -2.257, -2.187], [2.818, -0.149, -2.292], [3.0, 0.274, -0.587], [2.723, -1.402, -1.056], [0.529, 1.962, -2.507], [-0.865, 1.875, -1.432], [0.71, 2.356, -0.8], [0.203, -1.566, 0.92], [-0.681, 1.346, 1.139], [-0.305, 0.546, 3.529], [-0.721, -1.087, 3.011], [-2.921, -0.192, 2.47], [-2.575, 0.226, 4.003]]}

Angles: C1–Si2–C3 109°, C1–Si2–C4 110°, C1–Si2–C5 109°, C3–Si2–C4 110°, C3–Si2–C5 109°, C4–Si2–C5 110°, Si2–C5–C6 124°, C5–C6–C7 125°, C6–C7–N8 110°

C=C(C)CC(=O)/C=C\CC(=O)O

{"atoms": ["C", "C", "C", "C", "C", "O", "C", "C", "C", "C", "O", "O", "H", "H", "H", "H", "H", "H", "H", "H", "H", "H", "H", "H"],
 "positions": [[-1.353, -0.181, 2.996], [-1.657, -0.375, 1.712], [-2.743, 0.381, 1.009], [-0.902, -1.383, 0.876], [-0.081, -0.664, -0.17], [-0.474, -0.589, -1.328], [1.167, -0.031, 0.294], [2.223, 0.244, -0.488], [2.35, -0.011, -1.959], [1.931, 1.225, -2.754], [2.719, 1.982, -3.25], [0.612, 1.415, -2.84], [-0.571, -0.749, 3.482], [-1.889, 0.545, 3.593], [-3.204, 1.11, 1.672], [-3.514, -0.306, 0.655], [-2.36, 0.902, 0.13], [-0.246, -1.974, 1.514], [-1.596, -2.039, 0.351], [1.232, 0.168, 1.356], [3.086, 0.696, -0.015], [1.731, -0.854, -2.263], [3.389, -0.206, -2.209], [0.151, 0.694, -2.367]]}

Angles: C1–C2–C3 123°, C1–C2–C4 121°, C3–C2–C4 116°, C2–C4–C5 110°, C4–C5–O6 121°, C4–C5–C7 116°, O6–C5–C7 123°, C5–C7–C8 125°, C7–C8–C9 127°, C8–C9–C10 110°, C9–C10–O11 123°, C9–C10–O12 115°, O11–C10–O12 122°

O/N=C(\Cc1ccco1)c1cccs1

{"atoms": ["O", "N", "C", "C", "C", "C", "C", "C", "O", "C", "C", "C", "C", "S", "H", "H", "H", "H", "H", "H", "H", "H", "H"],
 "positions": [[2.082, -0.065, -2.437], [2.238, 0.075, -1.056], [1.25, -0.426, -0.405], [0.066, -1.092, -1.046], [-1.059, -0.133, -1.232], [-1.195, 1.201, -1.038], [-2.539, 1.526, -1.419], [-3.108, 0.363, -1.811], [-2.222, -0.665, -1.703], [1.31, -0.312, 1.047], [0.335, -0.653, 1.951], [0.718, -0.399, 3.294], [1.975, 0.128, 3.38], [2.701, 0.325, 1.842], [2.891, 0.33, -2.77], [0.367, -1.502, -2.009], [-0.263, -1.922, -0.419], [-0.433, 1.867, -0.671], [-3.011, 2.492, -1.402], [-4.085, 0.103, -2.176], [-0.625, -1.051, 1.663], [0.092, -0.598, 4.15], [2.515, 0.411, 4.268]]}

Angles: O1–N2–C3 112°, N2–C3–C4 124°, N2–C3–C10 116°, C4–C3–C10 119°, C3–C4–C5 111°, C4–C5–C6 134°, C4–C5–O9 116°, C6–C5–O9 110°, C5–C6–C7 106°, C6–C7–C8 106°, C7–C8–O9 111°, C5–O9–C8 107°, C3–C10–C11 127°, C3–C10–S14 121°, C11–C10–S14 111°, C10–C11–C12 113°, C11–C12–C13 112°, C12–C13–S14 112°, C10–S14–C13 92°

O=C=CB(O)O

{"atoms": ["O", "C", "C", "B", "O", "O", "H", "H", "H"],
 "positions": [[1.103, 2.417, 1.331], [1.032, 1.54, 0.582], [0.93, 0.533, -0.262], [-0.264, -0.425, -0.177], [-1.205, -0.201, 0.793], [-0.311, -1.449, -1.082], [1.716, 0.434, -0.996], [-1.933, -0.822, 0.811], [-1.069, -2.028, -0.999]]}

Angles: O1–C2–C3 179°, C2–C3–B4 120°, C3–B4–O5 118°, C3–B4–O6 117°, O5–B4–O6 125°

N#Cc1ccc(C(=O)C(=O)c2ccncc2)cc1

{"atoms": ["N", "C", "C", "C", "C", "C", "C", "O", "C", "O", "C", "C", "C", "N", "C", "C", "C", "C", "H", "H", "H", "H", "H", "H", "H", "H"],
 "positions": [[0.313, 5.111, -4.108], [0.358, 4.127, -3.499], [0.414, 2.907, -2.745], [0.401, 1.679, -3.415], [0.454, 0.505, -2.685], [0.53, 0.547, -1.29], [0.551, -0.748, -0.562], [0.439, -1.818, -1.126], [0.805, -0.752, 0.948], [1.756, -0.13, 1.372], [-0.073, -1.573, 1.826], [0.249, -1.67, 3.178], [-0.586, -2.404, 4.006], [-1.694, -3.022, 3.582], [-1.992, -2.919, 2.286], [-1.221, -2.212, 1.368], [0.544, 1.775, -0.627], [0.483, 2.956, -1.353], [0.349, 1.658, -4.493], [0.44, -0.457, -3.177], [1.133, -1.18, 3.561], [-0.363, -2.502, 5.06], [-2.89, -3.426, 1.962], [-1.51, -2.181, 0.329], [0.615, 1.816, 0.45], [0.493, 3.912, -0.851]]}

Angles: N1–C2–C3 180°, C2–C3–C4 120°, C2–C3–C18 120°, C4–C3–C18 121°, C3–C4–C5 119°, C4–C5–C6 120°, C5–C6–C7 118°, C5–C6–C17 120°, C7–C6–C17 122°, C6–C7–O8 123°, C6–C7–C9 119°, O8–C7–C9 118°, C7–C9–O10 118°, C7–C9–C11 119°, O10–C9–C11 123°, C9–C11–C12 118°, C9–C11–C16 123°, C12–C11–C16 119°, C11–C12–C13 119°, C12–C13–N14 124°, C13–N14–C15 117°, N14–C15–C16 124°, C11–C16–C15 118°, C6–C17–C18 120°, C3–C18–C17 120°

N#CCC(=O)/C=C\[C@H](O)C(F)(F)F

{"atoms": ["N", "C", "C", "C", "O", "C", "C", "C", "O", "C", "F", "F", "F", "H", "H", "H", "H", "H", "H"],
 "positions": [[-1.28, -3.47, -2.005], [-0.353, -2.781, -2.059], [0.805, -1.893, -2.098], [0.717, -0.736, -1.106], [1.165, 0.347, -1.434], [0.135, -1.018, 0.218], [-0.265, -0.065, 1.07], [-0.175, 1.417, 0.802], [1.137, 1.905, 0.889], [-0.994, 2.182, 1.825], [-1.006, 3.484, 1.569], [-2.262, 1.746, 1.803], [-0.533, 2.008, 3.065], [1.698, -2.473, -1.854], [0.935, -1.48, -3.095], [0.006, -2.059, 0.484], [-0.68, -0.374, 2.021], [-0.621, 1.644, -0.171], [1.568, 1.614, 0.076]]}

Angles: N1–C2–C3 179°, C2–C3–C4 113°, C3–C4–O5 119°, C3–C4–C6 117°, O5–C4–C6 124°, C4–C6–C7 124°, C6–C7–C8 125°, C7–C8–O9 113°, C7–C8–C10 110°, O9–C8–C10 107°, C8–C10–F11 112°, C8–C10–F12 110°, C8–C10–F13 112°, F11–C10–F12 108°, F11–C10–F13 108°, F12–C10–F13 107°